Electron affinities of radicals, computed (isolated molecules, 298.15 K, ±1.9 kJ/mol):

radical: anion, electron affinity (kJ/mol)
- [CH2]S(=O)C=C: C=CS([CH2-])=O, 181.8
- CS[C]1CC(O)OC1=O: CS[C-]1CC(O)OC1=O, 192.6
- [CH2]C(=O)NCSCCl: [CH2-]C(=O)NCSCCl, 198.5
- C[C]1CC(Br)OC1=O: C[C-]1CC(Br)OC1=O, 205.0
- O=C[CH]COC(F)(F)F: O=C[CH-]COC(F)(F)F, 244.2
- CC(=O)[N]CSCCl: CC(=O)[N-]CSCCl, 309.0